# Enthalpies of isomers (computed, isolated molecules, 298.15 K)

## C16H16N2O3S (±4 kJ/mol)

isomer,ΔH relative to the lowest isomer listed (kJ/mol)
COC(=O)c1ccc(SC)cc1N(C)C(=O)c1ccncc1,0.0
O=C[C@@H]1CO[C@H](S)[C@@H](C(=O)Nc2ccc3ccncc3c2)C1,9.3
NC(=O)c1ccc2cc(C(=O)[C@@H]3CC[C@H](NO)S3)ccc2c1,59.1
COc1cccc2cc3cc(NN)c(S(C)(=O)=O)cc3cc12,113.8
CC(C)c1cccc(C(=O)Cc2ccc(S)cc2[N+](=O)[O-])n1,251.1
C#Cc1sc(CCO)cc1/C=C/c1cnc([C@@H](O)OC)cn1,292.4

## C13H22N6OSi (±4 kJ/mol)

isomer,ΔH relative to the lowest isomer listed (kJ/mol)
C[Si](C)(CNN)c1cnc(C[C@@H](N)c2ncco2)cc1N,0.0
C[Si](C)(C)c1ccc([C@@H](CCc2nnno2)NN)cc1N,129.9

## C6H13N3O2 (±2 kJ/mol)

isomer,ΔH relative to the lowest isomer listed (kJ/mol)
CCNC(=O)NCNC(C)=O,0.0
CCCNC(=O)NCC(N)=O,0.5
CC(=O)CNC(=O)NCCN,71.0
CN(C)CNC(=O)NCC=O,138.1

## C14H11FO2S (±1.2 kJ/mol)

isomer,ΔH relative to the lowest isomer listed (kJ/mol)
O=C(/C=C(\O)c1ccc(F)cc1)Cc1cccs1,0.0
O=C(/C=C(/O)c1ccc(F)cc1)Cc1cccs1,57.0

## C12H21N3O2 (±1.1 kJ/mol)

isomer,ΔH relative to the lowest isomer listed (kJ/mol)
CC[C@@H]1C[C@@H](Oc2ccco2)[C@H](N)[C@@]1(C)NN,0.0
CC[C@@H]1C[C@@H](Oc2ccco2)[C@@H](N)[C@@]1(C)NN,1.7
CC[C@@H]1C[C@@H](Oc2ccco2)[C@@H](N)[C@]1(C)NN,8.3
CC[C@@H]1C[C@@H](Oc2ccco2)[C@H](N)[C@]1(C)NN,8.6

## C7H12N2O2S2 (±2 kJ/mol)

isomer,ΔH relative to the lowest isomer listed (kJ/mol)
CC(C)(CS(C)(=O)=O)c1ncsn1,0.0
CC(C)(CS(C)(=O)=O)c1cnns1,95.7
C[C@@H](CS(=O)(=O)c1ccsc1)NN,141.1

## C11H12BrN (±1 kJ/mol)

isomer,ΔH relative to the lowest isomer listed (kJ/mol)
Nc1ccc(/C=C/[C@@H]2C[C@H]2Br)cc1,0.0
Nc1ccc(/C=C\[C@@H]2C[C@H]2Br)cc1,1.0
Nc1ccc(/C=C/[C@@H]2C[C@@H]2Br)cc1,4.2
Nc1ccc(/C=C\[C@@H]2C[C@@H]2Br)cc1,6.3

## C8H9ClOS (±0.9 kJ/mol)

isomer,ΔH relative to the lowest isomer listed (kJ/mol)
O/C(=C\CCl)Cc1cccs1,0.0
O/C(=C/CCl)Cc1cccs1,8.8